Calculated heats of reaction (isolated molecules, 298.15 K, from a machine-learned potential, ±0.6 kcal/mol):

{"reaction": "CC(=O)NC1COC(Cl)C1 + water (O) = CC(=O)NC1COC(O)C1 + hydrogen chloride (Cl)", "type": "exchange of chlorine for hydroxyl", "heat_of_reaction_kcal_per_mol": -0.7}
{"reaction": "CC(=O)NC1COC(Cl)C1 + methane (C) = ethane (CC) + O=CNC1COC(Cl)C1", "type": "exchange of groups with methane", "heat_of_reaction_kcal_per_mol": 9.2}